**Pretzel cut from copper, Cu62, calculated**

Root-mean-square spreads of the atoms along three axes (Å): as cut 8.0 × 5.6 × 0.9, relaxed 3.5 × 2.6 × 1.7

Energy released: 51.4 eV, error not measured

---

**Six-legged bug cut from silicon carbide, C8H20Si7, heated, 1.5 ps at each temperature**

| temperature (K) | bonds left from before heating | pieces | outcome |
| --- | --- | --- | --- |
| 300 | 100% | 1 | holds its shape |
| 700 | 100% | 1 | holds its shape |
| 1100 | 100% | 1 | holds its shape |
| 1600 | 100% | 1 | holds its shape |
| 2200 | 100% | 1 | holds its shape |

Relaxed (Å):
C (-0.98, 1.06, -1.06); Si (0.06, -0.12, -0.06); Si (0.28, 1.92, -2.17); C (1.10, -1.12, -1.27); C (1.52, 0.62, 0.90); C (1.08, 3.16, -1.01); Si (2.10, -2.04, -0.01); Si (1.98, 0.27, -2.23); Si (2.27, 2.14, 0.01); C (2.67, -0.51, 0.97); C (3.31, 1.14, -1.20); C (3.28, 3.20, 1.18); Si (4.21, 0.07, 0.03); Si (4.51, 2.25, 2.20); C (5.40, 1.04, 1.09); H (-1.70, 0.47, -1.63); H (-1.54, 1.78, -0.46); H (-0.76, -0.97, 0.83); H (-0.29, 2.51, -3.40); H (0.51, -1.74, -1.96); H (1.22, 0.89, 1.92); H (0.34, 3.69, -0.41); H (1.68, 3.90, -1.54); H (3.23, -2.83, -0.52); H (1.25, -2.96, 0.78); H (2.51, -0.22, -3.53); H (2.90, -0.76, 2.01); H (3.95, 1.75, -1.86); H (2.60, 3.77, 1.82); H (3.81, 3.94, 0.56); H (4.94, -1.07, -0.58); H (5.46, 3.17, 2.88); H (3.79, 1.50, 3.26); H (6.00, 0.35, 1.69); H (6.09, 1.59, 0.44)